# Conformers (computed, gas phase, atoms numbered as in the SMILES, hydrogens last, ±0.1 kcal/mol)

## OCCc1cc(O)ccn1

conformer: shape, relative energy (kcal/mol)
- 1: H11-O1-C2-C3 -57°; O1-C2-C3-C4 70°; C2-C3-C4-C5 150°; C5-C6-O7-H17 0°; hydrogen bond O1-H···N10 2.03 Å, 0.00
- 2: H11-O1-C2-C3 55°; O1-C2-C3-C4 -70°; C2-C3-C4-C5 -147°; C5-C6-O7-H17 -180°; hydrogen bond O1-H···N10 2.01 Å, 0.02

## CCCN(C)C

- 1: C1-C2-C3-N4 -56°; C2-C3-N4-C5 172°, 0.00
- 2: C1-C2-C3-N4 174°; C2-C3-N4-C5 68°, 0.17
- 3: C1-C2-C3-N4 -180°; C2-C3-N4-C5 -64°, 1.41
- 4: C1-C2-C3-N4 101°; C2-C3-N4-C5 175°, 2.39
- 5: C1-C2-C3-N4 -63°; C2-C3-N4-C5 -50°, 3.47

## CS(=O)(=O)c1cc([N+](=O)[O-])c(/C=N/O)c(NN)n1

- 1: C1-S2-C5-C6 -123°; C6-C7-N8-O9 49°; C7-C11-C12-N13 -178°; C12-N13-O14-H24 -179°; C11-C15-N16-N17 -175°; hydrogen bond N16-H···N13 1.94 Å, 0.00
- 2: C1-S2-C5-C6 137°; C6-C7-N8-O9 -50°; C7-C11-C12-N13 179°; C12-N13-O14-H24 179°; C11-C15-N16-N17 -178°; hydrogen bond N16-H···N13 1.90 Å, 4.35